# Bonds broken and formed, computed (gas phase, 298.15 K, bond dissociation enthalpies in kJ/mol, from a machine-learned potential, ±2 kJ/mol)

N#Cc1c[nH]c(C(=O)O)n1 + CCl -> C + N#Cc1nc(C(=O)O)[nH]c1Cl: ΔH 0.2 kJ/mol
  broken: H-C in N#Cc1c[nH]c(C(=O)O)n1 512.5, C-Cl in CCl 349.7
  formed: H-C in C 438.0, C-Cl in N#Cc1nc(C(=O)O)[nH]c1Cl 424.0

NC(N)c1cc(Br)no1 + F -> NC(N)F + Brc1ccon1: ΔH 15.2 kJ/mol
  broken: C-C in NC(N)c1cc(Br)no1 434.2, F-H in F 570.3
  formed: C-F in NC(N)F 492.8, C-H in Brc1ccon1 496.5

Cc1nnn(C)n1 + ClCl -> Cc1nnn(CCl)n1 + Cl: ΔH -102.7 kJ/mol
  broken: C-H in Cc1nnn(C)n1 400.4, Cl-Cl in ClCl 242.0
  formed: C-Cl in Cc1nnn(CCl)n1 314.0, H-Cl in Cl 431.1

COCCCCCNC(C)=O + C -> CCCNC(C)=O + CCCOC: ΔH 14.4 kJ/mol
  broken: C-C in COCCCCCNC(C)=O 379.2, C-H in C 438.0
  formed: C-C in CCCNC(C)=O 377.7, C-H in CCCOC 425.1